**Proton affinity by substituent, calculated (isolated molecules, 298.15 K, ±0.6 kcal/mol)**

substituent     molecule                   product                        proton affinity (kcal/mol)
mercapto        CC(=O)OCC(=O)CS            CC(=O)OCC(=[OH+])CS            202.5
methyl          CCC(=O)COC(C)=O            CCC(=[OH+])COC(C)=O            204.1
4-fluorophenyl  CC(=O)OCC(=O)Cc1ccc(F)cc1  CC(=O)OCC(=[OH+])Cc1ccc(F)cc1  204.3
phenyl          CC(=O)OCC(=O)Cc1ccccc1     CC(=O)OCC(=[OH+])Cc1ccccc1     206.3
methylthio      CSCC(=O)COC(C)=O           CSCC(=[OH+])COC(C)=O           207.0
benzyl          CC(=O)OCC(=O)CCc1ccccc1    CC(=O)OCC(=[OH+])CCc1ccccc1    207.3